# Conformers of O=C(Nc1ccc2ccnnc2c1)Nc1ccco1 (calculated, isolated molecules, atoms numbered as in the SMILES, hydrogens last, ±0.1 kcal/mol)

conformer	shape	ΔE (kcal/mol)
1	O1-C2-N3-C4 2°; C2-N3-C4-C5 -4°; O1-C2-N14-C15 -165°; C2-N14-C15-C16 -88°	0.00
2	O1-C2-N3-C4 0°; C2-N3-C4-C5 -13°; O1-C2-N14-C15 164°; C2-N14-C15-C16 -117°	0.45
3	O1-C2-N3-C4 1°; C2-N3-C4-C5 177°; O1-C2-N14-C15 -167°; C2-N14-C15-C16 -90°	0.94
4	O1-C2-N3-C4 -1°; C2-N3-C4-C5 0°; O1-C2-N14-C15 -1°; C2-N14-C15-C16 0°	1.90
5	O1-C2-N3-C4 1°; C2-N3-C4-C5 179°; O1-C2-N14-C15 180°; C2-N14-C15-C16 -179°	2.24